Conformers of CC(=O)C[C@@H]1C[C@H]1/C=C/C(C)C, computed (gas phase, atoms numbered as in the SMILES, hydrogens last, ±0.1 kcal/mol):

conformer  shape                                                                      relative energy (kcal/mol)
1          C1-C2-C4-C5 42°; C2-C4-C5-C6 141°; C6-C7-C8-C9 -151°; C8-C9-C10-C11 117°   0.00
2          C1-C2-C4-C5 172°; C2-C4-C5-C6 -87°; C6-C7-C8-C9 -144°; C8-C9-C10-C11 120°  0.17
3          C1-C2-C4-C5 -170°; C2-C4-C5-C6 160°; C6-C7-C8-C9 104°; C8-C9-C10-C11 120°  0.58
4          C1-C2-C4-C5 176°; C2-C4-C5-C6 -86°; C6-C7-C8-C9 -19°; C8-C9-C10-C11 -117°  1.24